Conformers (computed, isolated molecules, atoms numbered as in the SMILES, hydrogens last, from a machine-learned potential, ±0.4 kJ/mol):

COCC(=O)/C=C/c1ccc(F)cc1

conformer: shape | energy above the lowest (kJ/mol)
- 1: C1-O2-C3-C4 179°; O2-C3-C4-O5 -177°; C3-C4-C6-C7 179°; C6-C7-C8-C9 0° | 0.00
- 2: C1-O2-C3-C4 73°; O2-C3-C4-O5 -156°; C3-C4-C6-C7 -179°; C6-C7-C8-C9 5° | 0.36
- 3: C1-O2-C3-C4 73°; O2-C3-C4-O5 -1°; C3-C4-C6-C7 180°; C6-C7-C8-C9 175° | 4.51
- 4: C1-O2-C3-C4 75°; O2-C3-C4-O5 -2°; C3-C4-C6-C7 0°; C6-C7-C8-C9 176° | 6.77

COCC(=O)/C=C\c1ccc(F)cc1

- 1: C1-O2-C3-C4 -72°; O2-C3-C4-O5 151°; C3-C4-C6-C7 168°; C6-C7-C8-C9 9° | 0.00
- 2: C1-O2-C3-C4 73°; O2-C3-C4-O5 -153°; C3-C4-C6-C7 -175°; C6-C7-C8-C9 -4° | 0.03
- 3: C1-O2-C3-C4 -179°; O2-C3-C4-O5 180°; C3-C4-C6-C7 -179°; C6-C7-C8-C9 2° | 0.82
- 4: C1-O2-C3-C4 73°; O2-C3-C4-O5 7°; C3-C4-C6-C7 64°; C6-C7-C8-C9 37° | 3.24

CCC[Si@@](C)(COC)c1ccc(Br)c(NC(C)=O)c1

- 1: C1-C2-C3-Si4 180°; C2-C3-Si4-C5 56°; C3-Si4-C6-O7 -60°; Si4-C6-O7-C8 -178°; C3-Si4-C9-C10 -20° | 0.00
- 2: C1-C2-C3-Si4 63°; C2-C3-Si4-C5 44°; C3-Si4-C6-O7 -61°; Si4-C6-O7-C8 179°; C3-Si4-C9-C10 129° | 0.60
- 3: C1-C2-C3-Si4 -179°; C2-C3-Si4-C5 -63°; C3-Si4-C6-O7 50°; Si4-C6-O7-C8 177°; C3-Si4-C9-C10 1° | 1.12
- 4: C1-C2-C3-Si4 64°; C2-C3-Si4-C5 43°; C3-Si4-C6-O7 -59°; Si4-C6-O7-C8 -179°; C3-Si4-C9-C10 -41° | 1.56
- 5: C1-C2-C3-Si4 -180°; C2-C3-Si4-C5 64°; C3-Si4-C6-O7 -175°; Si4-C6-O7-C8 -179°; C3-Si4-C9-C10 -47° | 2.73

CC(=O)C/C=C(\O)CCC(=O)O

- 1: C1-C2-C4-C5 89°; C2-C4-C5-C6 63°; C5-C6-O7-H19 -18°; C5-C6-C8-C9 101°; C6-C8-C9-C10 -64°; hydrogen bond O7-H···O3 1.85 Å | 0.00
- 2: C1-C2-C4-C5 -97°; C2-C4-C5-C6 -67°; C5-C6-O7-H19 18°; C5-C6-C8-C9 112°; C6-C8-C9-C10 -63°; hydrogen bond O7-H···O3 1.85 Å | 2.16
- 3: C1-C2-C4-C5 94°; C2-C4-C5-C6 68°; C5-C6-O7-H19 -21°; C5-C6-C8-C9 -1°; C6-C8-C9-C10 73°; hydrogen bond O7-H···O3 1.85 Å | 2.23
- 4: C1-C2-C4-C5 96°; C2-C4-C5-C6 69°; C5-C6-O7-H19 -21°; C5-C6-C8-C9 -3°; C6-C8-C9-C10 -178°; hydrogen bond O7-H···O3 1.85 Å | 2.85

O=C(O)CCC(=O)/C=C(/O)C1CC1

- 1: O1-C2-O3-H14 -1°; O1-C2-C4-C5 18°; C2-C4-C5-C6 68°; C4-C5-C6-O7 9°; C5-C6-C8-C9 -177° | 0.00
- 2: O1-C2-O3-H14 -1°; O1-C2-C4-C5 22°; C2-C4-C5-C6 67°; C4-C5-C6-O7 2°; C5-C6-C8-C9 176° | 9.26
- 3: O1-C2-O3-H14 177°; O1-C2-C4-C5 -113°; C2-C4-C5-C6 -80°; C4-C5-C6-O7 13°; C5-C6-C8-C9 -178°; hydrogen bond O3-H···O7 1.75 Å | 11.50
- 4: O1-C2-O3-H14 2°; O1-C2-C4-C5 -153°; C2-C4-C5-C6 61°; C4-C5-C6-O7 -1°; C5-C6-C8-C9 179° | 14.45

O=C(O)CCC(=O)/C=C(\O)C1CC1

- 1: O1-C2-O3-H14 -1°; O1-C2-C4-C5 16°; C2-C4-C5-C6 67°; C4-C5-C6-O7 12°; C5-C6-C8-C9 -179°; hydrogen bond O10-H···O7 1.63 Å | 0.00
- 2: O1-C2-O3-H14 0°; O1-C2-C4-C5 -5°; C2-C4-C5-C6 175°; C4-C5-C6-O7 -8°; C5-C6-C8-C9 179°; hydrogen bond O10-H···O7 1.63 Å | 2.94
- 3: O1-C2-O3-H14 -1°; O1-C2-C4-C5 -7°; C2-C4-C5-C6 174°; C4-C5-C6-O7 -16°; C5-C6-C8-C9 178°; hydrogen bond O10-H···O7 1.63 Å | 3.15
- 4: O1-C2-O3-H14 -178°; O1-C2-C4-C5 115°; C2-C4-C5-C6 83°; C4-C5-C6-O7 -19°; C5-C6-C8-C9 179°; hydrogen bond O3-H···O7 1.76 Å; hydrogen bond O10-H···O7 1.65 Å | 5.96